Tautomers (computed, isolated molecules, 298.15 K, from a machine-learned potential, ±0.4 kcal/mol):

tautomer A: tautomer B | ΔH (A to B) (kcal/mol) | ΔG (A to B) (kcal/mol)
- OC=C1CC(O)CO1: O=CC1CC(O)CO1 | -4.6 | -4.5